# Calculated reaction energies (gas phase, 298.15 K, ±3 kJ/mol)

reaction	type	heat of reaction (kJ/mol)	ΔG (kJ/mol)
O=C(O)C(NB(O)O)C1CO1 + CO (methanol) ⇌ COC(=O)C(NB(O)O)C1CO1 + O (water)	esterification with methanol	-22.3	-17.2
C=CC(C)(C)CC(F)(F)F + O (water) ⇌ CC(C)(CCO)CC(F)(F)F	addition of water to the C=C bond	-35.9	13.1
CC(=O)C1COC(N)C1 + C#N (hydrogen cyanide) ⇌ CC(O)(C#N)C1COC(N)C1	addition of hydrogen cyanide to the carbonyl group	-44.8	5.5
CCOc1cccc2cc(P(C)C)ccc12 + ClCl (chlorine) ⇌ CC(Cl)Oc1cccc2cc(P(C)C)ccc12 + Cl (hydrogen chloride)	chlorination of a saturated carbon	-128.6	-124.4
C1=CC1c1cccs1 + O[N+](=O)[O-] (nitric acid) ⇌ O=[N+]([O-])c1ccc(C2C=C2)s1 + O (water)	nitration of the aromatic ring with nitric acid	-116.2	-110.2
O=Cc1ccccc1S + NO (hydroxylamine) ⇌ ON=Cc1ccccc1S + O (water)	oxime formation	-47.4	-42.8
C=C(C)COCB(O)O + ClCl (chlorine) ⇌ C=C(C)COC(Cl)B(O)O + Cl (hydrogen chloride)	chlorination of a saturated carbon	-133.2	-130.7
O=Cc1ccc(C(F)(F)F)s1 + NO (hydroxylamine) ⇌ ON=Cc1ccc(C(F)(F)F)s1 + O (water)	oxime formation	-55.7	-50.3